Calculated proton affinities (gas phase, 298.15 K, ±2 kJ/mol)

OCC1CN1c1ccc(F)cc1

ion formed,atom,proton affinity (kJ/mol)
OCC1C[NH+]1c1ccc(F)cc1,N,937

Cc1ccc(CC(=O)C(O)CC(=O)O)cc1

ion formed,atom,proton affinity (kJ/mol)
Cc1ccc(CC(=[OH+])C(O)CC(=O)O)cc1,O,878
Cc1ccc(CC(=O)C(O)CC(O)=[OH+])cc1,O,872
Cc1ccc(CC(=O)C([OH2+])CC(=O)O)cc1,O,863
Cc1ccc(CC(=O)C(O)CC(=O)[OH2+])cc1,O,796